Distorted molecules: calculated positions (Å) and forces (eV/Å, ±0.009); atoms in the order of the SMILES, hydrogens last

# N#CC[C@@H](CCc1ccccc1)C(=O)O

Energy above the relaxed shape: 5.80 eV

{"atoms": ["N", "C", "C", "C", "C", "C", "C", "C", "C", "C", "C", "C", "C", "O", "O", "H", "H", "H", "H", "H", "H", "H", "H", "H", "H", "H", "H", "H"],
 "positions": [[-3.98, 1.13, -1.22], [-3.17, 0.4, -0.49], [-2.42, -0.48, 0.05], [-1.31, 0.35, 0.87], [-0.66, 1.41, 0.17], [0.11, 1.19, -1.09], [1.09, 0.16, -0.97], [0.95, -1.06, -1.74], [1.98, -2.26, -1.45], [3.0, -2.01, -0.63], [3.14, -0.78, 0.03], [2.36, 0.19, -0.19], [-1.89, 0.65, 2.25], [-3.01, 0.43, 2.54], [-1.04, 1.51, 2.96], [-1.57, -1.03, -0.73], [-2.72, -1.18, 0.68], [-0.39, -0.31, 1.12], [0.1, 1.97, 0.86], [-1.37, 2.19, -0.01], [0.59, 2.0, -1.59], [-0.61, 0.68, -1.84], [0.16, -1.37, -2.21], [1.82, -3.24, -1.96], [3.92, -2.77, -0.42], [3.96, -0.53, 0.77], [2.35, 1.19, 0.35], [-1.49, 1.74, 3.75]],
 "forces": [[6.31, -5.22, 5.72], [-12.09, 9.99, -9.85], [11.19, -2.9, 0.22], [1.23, -4.46, 2.12], [2.52, 5.18, 0.87], [-2.74, -1.92, -1.91], [3.9, -6.03, -1.44], [7.04, -0.14, 5.79], [-3.58, 2.06, -2.24], [3.86, -1.99, 1.52], [4.8, -2.7, 2.02], [-7.19, 6.96, -0.77], [1.75, 3.08, -1.48], [-1.15, -0.8, 1.15], [-0.1, -1.71, -1.55], [-2.83, 1.25, 1.54], [-1.99, -2.78, 2.21], [-1.64, 0.02, -0.37], [-1.43, -1.17, -0.7], [-0.77, 0.86, -0.4], [-0.27, 1.38, 0.13], [0.66, 1.37, 0.66], [-4.45, -1.05, -2.96], [0.21, 1.12, 0.47], [-2.57, 1.45, -0.61], [-0.81, -1.0, -1.15], [0.91, -1.23, -0.31], [-0.76, 0.37, 1.34]]}

Bond to hydrogen, length, relaxed length, force on H away from its neighbour:
C3–H16 1.28 1.09 -3.36
C3–H17 0.99 1.09 3.98
C4–H18 1.16 1.10 -1.39
C5–H19 1.17 1.10 -1.90
C5–H20 1.07 1.09 1.21
C6–H21 1.07 1.09 0.87
C6–H22 1.16 1.09 -1.44
C8–H23 0.97 1.08 5.39
C9–H24 1.12 1.08 -1.23
C10–H25 1.21 1.08 -2.97
C11–H26 1.13 1.08 -1.56
C12–H27 1.14 1.08 -1.24
O15–H28 0.94 0.96 1.58

# O=C(O)C[C@@H](O)[C@@H](O)CO

Energy above the relaxed shape: 1.34 eV

{"atoms": ["O", "C", "O", "C", "C", "O", "C", "O", "C", "O", "H", "H", "H", "H", "H", "H", "H", "H", "H", "H"],
 "positions": [[2.12, 1.27, 1.64], [0.99, 1.43, 1.58], [0.43, 2.42, 2.3], [0.02, 0.7, 0.72], [0.76, -0.23, -0.24], [1.55, -1.14, 0.51], [-0.2, -1.13, -1.0], [-1.0, -1.97, -0.28], [-1.11, -0.42, -1.92], [-2.22, 0.2, -1.12], [1.1, 2.91, 2.76], [-0.66, 1.43, 0.17], [-0.69, 0.17, 1.41], [1.36, 0.41, -0.92], [2.16, -0.71, 1.05], [0.48, -1.71, -1.76], [-0.35, -2.4, 0.42], [-0.64, 0.42, -2.52], [-1.7, -1.02, -2.59], [-2.54, -0.43, -0.62]],
 "forces": [[6.85, -1.54, 0.11], [-5.49, 1.91, -0.16], [-1.79, -0.08, -0.29], [-1.7, 0.77, 0.12], [-0.69, 0.11, 1.07], [-1.33, -1.66, -1.57], [2.22, -0.12, -3.6], [1.99, -2.06, 3.42], [-2.25, 2.92, 0.38], [3.49, 4.95, -4.45], [0.73, 0.15, 0.34], [1.08, -0.89, 0.64], [0.66, 0.1, -0.7], [-0.21, -0.63, 0.13], [1.32, 1.4, 1.1], [-0.69, 0.39, 1.36], [-2.03, 1.06, -1.86], [-0.41, -0.99, 0.89], [0.57, -0.97, -0.59], [-2.32, -4.82, 3.68]]}

Bond to hydrogen, length, relaxed length, force on H away from its neighbour:
O3–H11 0.95 0.95 0.76
C4–H12 1.14 1.08 -1.52
C4–H13 1.12 1.09 -0.89
C5–H14 1.11 1.10 -0.56
O6–H15 0.92 0.97 2.17
C7–H16 1.17 1.09 -1.47
O8–H17 1.05 0.97 -2.94
C9–H18 1.13 1.10 -1.37
C9–H19 1.08 1.09 0.60
O10–H20 0.87 0.96 6.49

# C=C(/C=C/C)CN

Energy above the relaxed shape: 4.96 eV

{"atoms": ["C", "C", "C", "C", "C", "C", "N", "H", "H", "H", "H", "H", "H", "H", "H", "H", "H", "H"],
 "positions": [[1.65, -1.5, -0.83], [0.69, -0.78, -0.14], [-0.07, 0.08, -0.87], [-1.23, 0.75, -0.26], [-2.23, 1.72, -0.93], [0.72, -0.94, 1.33], [1.22, -0.05, 2.09], [2.45, -2.21, -0.64], [1.69, -1.4, -2.04], [0.09, 0.21, -1.88], [-1.31, 0.49, 0.91], [-1.93, 2.53, -0.55], [-1.91, 1.61, -1.97], [-3.3, 1.28, -1.03], [1.24, -1.92, 1.65], [-0.46, -1.35, 1.53], [2.1, 0.16, 1.85], [0.65, 1.13, 1.76]],
 "forces": [[-0.44, 0.76, -4.08], [4.77, -3.19, -0.52], [-6.42, 3.67, 2.79], [2.41, -2.65, 0.98], [-1.0, -9.32, -3.91], [-5.75, -8.75, -2.97], [-3.44, 9.82, 4.44], [-0.43, 0.05, 1.35], [-0.43, 0.15, 2.86], [0.42, 0.22, -1.97], [-0.13, 0.81, -2.65], [0.64, 7.13, 2.71], [-0.03, 0.76, 0.01], [1.6, 1.39, 1.21], [-0.43, 0.9, -1.04], [2.62, 1.53, 0.33], [3.94, 0.84, -0.9], [2.07, -4.12, 1.37]]}

Bond to hydrogen, length, relaxed length, force on H away from its neighbour:
C1–H8 1.09 1.07 -0.11
C1–H9 1.21 1.08 -2.85
C3–H10 1.03 1.09 2.02
C4–H11 1.20 1.09 -2.75
C5–H12 0.94 1.09 7.41
C5–H13 1.09 1.09 -0.09
C5–H14 1.16 1.09 -2.11
C6–H15 1.15 1.08 -1.25
C6–H16 1.27 1.09 -2.89
N7–H17 0.94 1.01 4.12
N7–H18 1.35 1.01 -4.81